## Calculated effects of one substituent (gas phase, 298.15 K, machine-learned potential, ±0.5 kcal/mol)

### Bond dissociation enthalpy

substituent: molecule; product; bond dissociation enthalpy (kcal/mol)
hydroxymethyl: O=C(CO)OCCO; O=C([CH]O)OCCO + [H]; 84.3
isopropyl: CC(C)COC(=O)CO; CC(C)COC(=O)[CH]O + [H]; 84.8
amino: NCOC(=O)CO; NCOC(=O)[CH]O + [H]; 84.8
methylsulfonyl: CS(=O)(=O)COC(=O)CO; CS(=O)(=O)COC(=O)[CH]O + [H]; 83.9
4-methylphenyl: Cc1ccc(COC(=O)CO)cc1; Cc1ccc(COC(=O)[CH]O)cc1 + [H]; 84.9
benzyl: O=C(CO)OCCc1ccccc1; O=C([CH]O)OCCc1ccccc1 + [H]; 84.7
trifluoromethyl: O=C(CO)OCC(F)(F)F; O=C([CH]O)OCC(F)(F)F + [H]; 84.2
bromo: O=C(CO)OCBr; O=C([CH]O)OCBr + [H]; 84.0
nitro: O=C(CO)OC[N+](=O)[O-]; O=C([CH]O)OC[N+](=O)[O-] + [H]; 84.0
mercapto: O=C(CO)OCS; O=C([CH]O)OCS + [H]; 84.4
acetoxy: CC(=O)OCOC(=O)CO; CC(=O)OCOC(=O)[CH]O + [H]; 85.2
formyl: O=CCOC(=O)CO; O=CCOC(=O)[CH]O + [H]; 84.7
methyl: CCOC(=O)CO; CCOC(=O)[CH]O + [H]; 84.8
fluoro: O=C(CO)OCF; O=C([CH]O)OCF + [H]; 84.1
acetyl: CC(=O)COC(=O)CO; CC(=O)COC(=O)[CH]O + [H]; 84.8
tert-butyl: CC(C)(C)COC(=O)CO; CC(C)(C)COC(=O)[CH]O + [H]; 84.8
methylthio: CSCOC(=O)CO; CSCOC(=O)[CH]O + [H]; 84.6
chloro: O=C(CO)OCCl; O=C([CH]O)OCCl + [H]; 84.1
methoxycarbonyl: COC(=O)COC(=O)CO; COC(=O)COC(=O)[CH]O + [H]; 84.8
acetamido: CC(=O)NCOC(=O)CO; CC(=O)NCOC(=O)[CH]O + [H]; 84.5
cyclobutyl: O=C(CO)OCC1CCC1; O=C([CH]O)OCC1CCC1 + [H]; 84.8
aminomethyl: NCCOC(=O)CO; NCCOC(=O)[CH]O + [H]; 84.9
H: COC(=O)CO; COC(=O)[CH]O + [H]; 84.8
methoxy: COCOC(=O)CO; COCOC(=O)[CH]O + [H]; 84.6
difluoromethyl: O=C(CO)OCC(F)F; O=C([CH]O)OCC(F)F + [H]; 84.2
ethynyl: C#CCOC(=O)CO; C#CCOC(=O)[CH]O + [H]; 84.5
vinyl: C=CCOC(=O)CO; C=CCOC(=O)[CH]O + [H]; 84.8
dimethylamino: CN(C)COC(=O)CO; CN(C)COC(=O)[CH]O + [H]; 84.9
carbamoyl: NC(=O)COC(=O)CO; NC(=O)COC(=O)[CH]O + [H]; 84.4
hydroxy: O=C(CO)OCO; O=C([CH]O)OCO + [H]; 84.2
cyclopropyl: O=C(CO)OCC1CC1; O=C([CH]O)OCC1CC1 + [H]; 84.8
cyano: N#CCOC(=O)CO; N#CCOC(=O)[CH]O + [H]; 84.1
ethyl: CCCOC(=O)CO; CCCOC(=O)[CH]O + [H]; 84.8
carboxy: O=C(O)COC(=O)CO; O=C(O)COC(=O)[CH]O + [H]; 84.7
phenyl: O=C(CO)OCc1ccccc1; O=C([CH]O)OCc1ccccc1 + [H]; 84.8

### Deprotonation enthalpy

substituent: molecule; product; deprotonation enthalpy (kcal/mol)
nitro: O=C(OC[N+](=O)[O-])c1ccccc1; O=C(O[CH-][N+](=O)[O-])c1ccccc1; 350.4
methylsulfonyl: CS(=O)(=O)COC(=O)c1ccccc1; CS(=O)(=O)[CH-]OC(=O)c1ccccc1; 360.0
cyano: N#CCOC(=O)c1ccccc1; N#C[CH-]OC(=O)c1ccccc1; 361.2
formyl: O=CCOC(=O)c1ccccc1; O=C[CH-]OC(=O)c1ccccc1; 353.1
methoxycarbonyl: COC(=O)COC(=O)c1ccccc1; COC(=O)[CH-]OC(=O)c1ccccc1; 362.3
acetyl: CC(=O)COC(=O)c1ccccc1; CC(=O)[CH-]OC(=O)c1ccccc1; 356.3
carboxy: O=C(O)COC(=O)c1ccccc1; O=C(O)[CH-]OC(=O)c1ccccc1; 359.2
carbamoyl: NC(=O)COC(=O)c1ccccc1; NC(=O)[CH-]OC(=O)c1ccccc1; 365.5